## Conformers, computed (gas phase, atoms numbered as in the SMILES, hydrogens last, from a machine-learned potential, ±0.4 kJ/mol)

### CC(C)Cc1nnn(CCc2ccno2)c1C(=O)OCO

conformer	shape	ΔE (kJ/mol)
1	C1-C2-C4-C5 60°; C2-C4-C5-N6 -86°; N7-N8-C9-C10 80°; N8-C9-C10-C11 69°; C9-C10-C11-C12 -93°; hydrogen bond O21-H···N14 2.11 Å	0.00
2	C1-C2-C4-C5 -172°; C2-C4-C5-N6 -98°; N7-N8-C9-C10 -79°; N8-C9-C10-C11 -73°; C9-C10-C11-C12 98°; hydrogen bond O21-H···O18 2.15 Å	3.76
3	C1-C2-C4-C5 63°; C2-C4-C5-N6 -101°; N7-N8-C9-C10 -98°; N8-C9-C10-C11 177°; C9-C10-C11-C12 -117°; hydrogen bond O21-H···O18 2.23 Å	6.63
4	C1-C2-C4-C5 174°; C2-C4-C5-N6 -75°; N7-N8-C9-C10 -97°; N8-C9-C10-C11 177°; C9-C10-C11-C12 -111°; hydrogen bond O21-H···O18 2.23 Å	7.49
5	C1-C2-C4-C5 176°; C2-C4-C5-N6 101°; N7-N8-C9-C10 -101°; N8-C9-C10-C11 50°; C9-C10-C11-C12 90°	13.60

### CS[C@H]1C[C@H](N)CO1

conformer	shape	ΔE (kJ/mol)
1	C1-S2-C3-C4 -179°; C4-C5-N6-H16 -180°	0.00
2	C1-S2-C3-C4 -175°; C4-C5-N6-H16 66°	4.67
3	C1-S2-C3-C4 -63°; C4-C5-N6-H16 69°	10.10
4	C1-S2-C3-C4 -66°; C4-C5-N6-H16 -63°	10.87
5	C1-S2-C3-C4 -57°; C4-C5-N6-H16 -62°	12.84

19
CS[C@H]1C[C@H](N)CO1 conformer 1, 0.00 kJ/mol
C 2.077 2.134 -1.093
S 2.067 0.777 0.089
C 0.605 -0.101 -0.521
C 0.359 -1.340 0.360
C -1.036 -1.100 0.954
N -2.036 -1.836 0.186
C -1.143 0.417 0.834
O -0.571 0.689 -0.443
H 2.235 1.762 -2.104
H 2.900 2.792 -0.824
H 1.141 2.682 -1.039
H 0.757 -0.328 -1.575
H 0.377 -2.262 -0.215
H 1.111 -1.409 1.144
H -1.091 -1.430 1.990
H -2.958 -1.674 0.572
H -2.057 -1.478 -0.762
H -2.165 0.787 0.825
H -0.570 0.920 1.619

19
CS[C@H]1C[C@H](N)CO1 conformer 2, 4.67 kJ/mol
C -1.568 -2.675 -0.466
S 0.105 -2.019 -0.349
C -0.254 -0.609 0.746
C 1.003 0.225 0.921
C 0.983 1.128 -0.325
N 1.500 2.481 -0.176
C -0.507 1.147 -0.712
O -1.196 0.285 0.200
H -1.544 -3.500 -1.172
H -2.242 -1.904 -0.829
H -1.905 -3.041 0.502
H -0.681 -0.992 1.671
H 1.910 -0.369 1.009
H 0.893 0.839 1.817
H 1.553 0.654 -1.122
H 2.491 2.464 0.024
H 1.049 2.943 0.605
H -0.657 0.800 -1.734
H -0.932 2.143 -0.607

19
CS[C@H]1C[C@H](N)CO1 conformer 3, 10.10 kJ/mol
C -1.714 -0.126 -2.285
S -0.773 1.388 -2.042
C 0.237 0.912 -0.628
C -0.521 0.581 0.652
C 0.457 -0.335 1.376
N 1.508 0.471 1.989
C 1.030 -1.117 0.202
O 1.016 -0.243 -0.924
H -1.035 -0.975 -2.302
H -2.197 -0.038 -3.255
H -2.479 -0.264 -1.524
H 0.899 1.765 -0.473
H -0.771 1.477 1.216
H -1.440 0.040 0.426
H -0.052 -1.005 2.076
H 1.133 1.020 2.751
H 2.229 -0.121 2.379
H 2.057 -1.436 0.379
H 0.416 -1.996 -0.012

19
CS[C@H]1C[C@H](N)CO1 conformer 4, 10.87 kJ/mol
C 2.195 -1.578 0.483
S 1.425 -0.859 1.941
C -0.011 -0.069 1.178
C 0.303 1.089 0.226
C -0.785 0.969 -0.836
N -2.000 1.646 -0.396
C -0.898 -0.550 -0.917
O -0.800 -0.998 0.435
H 3.061 -2.133 0.836
H 2.532 -0.818 -0.219
H 1.505 -2.264 -0.001
H -0.596 0.267 2.036
H 1.284 0.954 -0.226
H 0.283 2.049 0.734
H -0.475 1.403 -1.785
H -2.359 1.198 0.439
H -2.723 1.556 -1.098
H -0.087 -0.972 -1.520
H -1.854 -0.892 -1.310

### Oc1cscc1Br

conformer	shape	ΔE (kJ/mol)
1	H8-O1-C2-C3 180°	0.00
2	H8-O1-C2-C3 -1°	9.75

10
Oc1cscc1Br conformer 1, 0.00 kJ/mol
O -0.643 1.172 -1.534
C -0.200 0.591 -0.397
C 0.092 1.281 0.743
S 0.624 0.232 1.989
C 0.465 -1.153 1.003
C 0.019 -0.808 -0.236
Br -0.303 -2.007 -1.643
H -0.773 0.483 -2.195
H 0.017 2.342 0.899
H 0.703 -2.134 1.372

10
Oc1cscc1Br conformer 2, 9.75 kJ/mol
O 1.618 -0.740 0.916
C 0.586 -0.291 0.161
C 0.426 -0.399 -1.191
S -1.042 0.320 -1.707
C -1.459 0.776 -0.115
C -0.505 0.387 0.776
Br -0.593 0.692 2.618
H 2.252 -1.186 0.349
H 1.093 -0.860 -1.900
H -2.375 1.300 0.093

### N#C/C=C\C(=O)CC#N

conformer	shape	ΔE (kJ/mol)
1	C3-C4-C5-O6 155°; C4-C5-C7-C8 -53°	0.00
2	C3-C4-C5-O6 -179°; C4-C5-C7-C8 -180°	0.70
3	C3-C4-C5-O6 1°; C4-C5-C7-C8 35°	1.93

13
N#C/C=C\C(=O)CC#N conformer 1, 0.00 kJ/mol
N -2.101 -1.478 -0.903
C -1.804 -0.419 -0.539
C -1.463 0.905 -0.122
C -0.215 1.375 0.011
C 1.064 0.661 -0.246
O 2.047 1.306 -0.530
C 1.154 -0.860 -0.139
C 0.655 -1.339 1.148
N 0.263 -1.674 2.182
H -2.303 1.562 0.056
H -0.079 2.415 0.274
H 2.202 -1.125 -0.254
H 0.579 -1.330 -0.937

13
N#C/C=C\C(=O)CC#N conformer 2, 0.70 kJ/mol
N -0.509 1.313 2.508
C -0.770 0.324 1.965
C -1.116 -0.906 1.327
C -0.735 -1.292 0.099
C 0.110 -0.577 -0.895
O 0.312 -1.109 -1.962
C 0.696 0.784 -0.555
C 1.491 1.319 -1.655
N 2.124 1.766 -2.511
H -1.743 -1.562 1.914
H -1.073 -2.253 -0.263
H 1.316 0.708 0.339
H -0.104 1.484 -0.310

13
N#C/C=C\C(=O)CC#N conformer 3, 1.93 kJ/mol
N -2.120 2.914 1.110
C -1.929 1.917 0.551
C -1.844 0.700 -0.192
C -0.771 -0.101 -0.262
C 0.501 0.179 0.451
O 0.655 1.140 1.163
C 1.635 -0.837 0.299
C 1.690 -1.464 -1.018
N 1.693 -1.947 -2.068
H -2.740 0.437 -0.735
H -0.830 -0.992 -0.871
H 2.571 -0.330 0.520
H 1.488 -1.615 1.051